Computed bond lengths and angles (isolated molecules, atoms numbered as in the SMILES, hydrogens last)

CCO[C@@]12CCC[C@@H]1CCC2

bond: length (Å)
- C1-C2: 1.510
- C2-O3: 1.414
- O3-C4: 1.426
- C4-C5: 1.534
- C5-C6: 1.527
- C6-C7: 1.530
- C7-C8: 1.533
- C8-C9: 1.536
- C9-C10: 1.526
- C10-C11: 1.525
- C8-C4: 1.558
- C11-C4: 1.537

angle: value (degrees)
- C1-C2-O3: 107.7
- C2-O3-C4: 115.3
- O3-C4-C5: 113.6
- O3-C4-C8: 107.1
- O3-C4-C11: 111.1
- C5-C4-C8: 105.4
- C5-C4-C11: 114.1
- C8-C4-C11: 104.7
- C4-C5-C6: 103.6
- C5-C6-C7: 102.4
- C6-C7-C8: 103.8
- C7-C8-C9: 114.6
- C7-C8-C4: 105.8
- C9-C8-C4: 105.8

CCO[C@]12CCC[C@H]1CCC[C@H](N(C)C)[C@@H]2Cl

bond: length (Å)
- C1-C2: 1.511
- C2-O3: 1.415
- O3-C4: 1.429
- C4-C5: 1.536
- C5-C6: 1.530
- C6-C7: 1.546
- C7-C8: 1.547
- C8-C9: 1.531
- C9-C10: 1.529
- C10-C11: 1.532
- C11-C12: 1.524
- C12-N13: 1.464
- N13-C14: 1.453
- N13-C15: 1.450
- C12-C16: 1.542
- C16-Cl17: 1.802
- C8-C4: 1.537
- C16-C4: 1.533

angle: value (degrees)
- C1-C2-O3: 106.9
- C2-O3-C4: 118.0
- O3-C4-C5: 109.1
- O3-C4-C8: 102.3
- O3-C4-C16: 110.6
- C5-C4-C8: 102.8
- C5-C4-C16: 112.9
- C8-C4-C16: 118.3
- C4-C5-C6: 102.8
- C5-C6-C7: 104.9
- C6-C7-C8: 107.0
- C7-C8-C9: 111.4
- C7-C8-C4: 102.7
- C9-C8-C4: 116.7

CCO[C@]12CCC[C@@H]1CCC[C@H](N(C)C)[C@H]2Cl

bond: length (Å)
- C1-C2: 1.511
- C2-O3: 1.417
- O3-C4: 1.436
- C4-C5: 1.531
- C5-C6: 1.523
- C6-C7: 1.536
- C7-C8: 1.551
- C8-C9: 1.523
- C9-C10: 1.522
- C10-C11: 1.526
- C11-C12: 1.534
- C12-N13: 1.469
- N13-C14: 1.449
- N13-C15: 1.452
- C12-C16: 1.542
- C16-Cl17: 1.805
- C8-C4: 1.541
- C16-C4: 1.537

angle: value (degrees)
- C1-C2-O3: 107.2
- C2-O3-C4: 117.7
- O3-C4-C5: 110.8
- O3-C4-C8: 106.3
- O3-C4-C16: 106.5
- C5-C4-C8: 102.5
- C5-C4-C16: 114.7
- C8-C4-C16: 115.7
- C4-C5-C6: 102.9
- C5-C6-C7: 103.1
- C6-C7-C8: 106.6
- C7-C8-C9: 111.4
- C7-C8-C4: 104.9
- C9-C8-C4: 115.7

CCO[C@]12CCC[C@H]1OC[C@H]2Oc1nccc2ccccc12

bond: length (Å)
- C1-C2: 1.509
- C2-O3: 1.423
- O3-C4: 1.416
- C4-C5: 1.536
- C5-C6: 1.529
- C6-C7: 1.529
- C7-C8: 1.517
- C8-O9: 1.424
- O9-C10: 1.415
- C10-C11: 1.514
- C11-O12: 1.432
- O12-C13: 1.344
- C13:N14: 1.302
- N14:C15: 1.367
- C15:C16: 1.362
- C16:C17: 1.422
- C17:C18: 1.413
- C18:C19: 1.374
- C19:C20: 1.410
- C20:C21: 1.374
- C21:C22: 1.411
- C8-C4: 1.556
- C22:C13: 1.434
- C11-C4: 1.552
- C22:C17: 1.410

angle: value (degrees)
- C1-C2-O3: 107.3
- C2-O3-C4: 115.0
- O3-C4-C5: 114.6
- O3-C4-C8: 107.4
- O3-C4-C11: 109.9
- C5-C4-C8: 104.8
- C5-C4-C11: 116.1
- C8-C4-C11: 103.0
- C4-C5-C6: 104.7
- C5-C6-C7: 102.4
- C6-C7-C8: 103.4
- C7-C8-O9: 109.4
- C7-C8-C4: 106.6
- O9-C8-C4: 106.2

CCO[C@]12CCC[C@H]1OC[C@@H]2Oc1nccc2ccccc12

bond: length (Å)
- C1-C2: 1.509
- C2-O3: 1.418
- O3-C4: 1.408
- C4-C5: 1.551
- C5-C6: 1.537
- C6-C7: 1.527
- C7-C8: 1.516
- C8-O9: 1.431
- O9-C10: 1.424
- C10-C11: 1.514
- C11-O12: 1.427
- O12-C13: 1.345
- C13:N14: 1.302
- N14:C15: 1.367
- C15:C16: 1.362
- C16:C17: 1.422
- C17:C18: 1.413
- C18:C19: 1.374
- C19:C20: 1.410
- C20:C21: 1.374
- C21:C22: 1.411
- C8-C4: 1.539
- C22:C13: 1.433
- C11-C4: 1.531
- C22:C17: 1.410

angle: value (degrees)
- C1-C2-O3: 107.7
- C2-O3-C4: 114.3
- O3-C4-C5: 112.8
- O3-C4-C8: 108.8
- O3-C4-C11: 114.7
- C5-C4-C8: 104.5
- C5-C4-C11: 112.2
- C8-C4-C11: 102.8
- C4-C5-C6: 106.4
- C5-C6-C7: 103.5
- C6-C7-C8: 102.4
- C7-C8-O9: 109.8
- C7-C8-C4: 105.4
- O9-C8-C4: 105.8

CCO[C@]12CCC[C@@H]1OC[C@H]2Oc1nccc2ccccc12

bond: length (Å)
- C1-C2: 1.510
- C2-O3: 1.422
- O3-C4: 1.422
- C4-C5: 1.517
- C5-C6: 1.562
- C6-C7: 1.562
- C7-C8: 1.510
- C8-O9: 1.407
- O9-C10: 1.435
- C10-C11: 1.547
- C11-O12: 1.432
- O12-C13: 1.348
- C13:N14: 1.302
- N14:C15: 1.367
- C15:C16: 1.362
- C16:C17: 1.421
- C17:C18: 1.413
- C18:C19: 1.373
- C19:C20: 1.410
- C20:C21: 1.374
- C21:C22: 1.411
- C8-C4: 1.516
- C22:C13: 1.432
- C11-C4: 1.526
- C22:C17: 1.410

angle: value (degrees)
- C1-C2-O3: 107.8
- C2-O3-C4: 114.2
- O3-C4-C5: 111.9
- O3-C4-C8: 106.9
- O3-C4-C11: 106.2
- C5-C4-C8: 100.5
- C5-C4-C11: 128.7
- C8-C4-C11: 99.8
- C4-C5-C6: 101.5
- C5-C6-C7: 107.3
- C6-C7-C8: 100.8
- C7-C8-O9: 121.7
- C7-C8-C4: 103.7
- O9-C8-C4: 105.3